## Computed conformers of S[C@@H]1CCCc2cnccc2[C@H]1CCCc1nnon1 (isolated molecules, atoms numbered as in the SMILES, hydrogens last, from a machine-learned potential, ±0.4 kJ/mol)

conformer: shape | ΔE (kJ/mol)
- 1: H21-S1-C2-C3 67°; C11-C12-C13-C14 -68°; C12-C13-C14-C15 -180°; C13-C14-C15-C16 62°; C14-C15-C16-N17 62° | 0.0
- 2: H21-S1-C2-C3 65°; C11-C12-C13-C14 -68°; C12-C13-C14-C15 176°; C13-C14-C15-C16 178°; C14-C15-C16-N17 -69° | 1.1
- 3: H21-S1-C2-C3 -50°; C11-C12-C13-C14 -58°; C12-C13-C14-C15 -50°; C13-C14-C15-C16 -55°; C14-C15-C16-N17 -65° | 2.3
- 4: H21-S1-C2-C3 -50°; C11-C12-C13-C14 -62°; C12-C13-C14-C15 -174°; C13-C14-C15-C16 65°; C14-C15-C16-N17 58° | 5.1
- 5: H21-S1-C2-C3 55°; C11-C12-C13-C14 -61°; C12-C13-C14-C15 -87°; C13-C14-C15-C16 65°; C14-C15-C16-N17 65° | 5.6